Bond dissociation enthalpies (computed, gas phase, 298.15 K, from a machine-learned potential, ±0.5 kcal/mol)

FN1CCN(c2ccccc2)CC1:

bond: radicals formed; bond dissociation enthalpy (kcal/mol)
F-N: [F] + c1ccc(N2CC[N]CC2)cc1; 72.0
C-N: FN1CC[N]CC1 + [c]1ccccc1; 95.3
C-H: FN1[CH]CN(c2ccccc2)CC1 + [H]; 97.5
C-H: FN1C[CH]N(c2ccccc2)CC1 + [H]; 91.2
C-H: FN1CCN(c2[c]cccc2)CC1 + [H]; 111.4
C-H: FN1CCN(c2c[c]ccc2)CC1 + [H]; 112.3
C-H: FN1CCN(c2cc[c]cc2)CC1 + [H]; 113.6

N#CN1CCN(C#N)CC1:

C-N: [C]#N + N#CN1CC[N]CC1; 108.8
C-H: N#CN1[CH]CN(C#N)CC1 + [H]; 96.1

N#CN1CCN(C(=O)O)CC1:

C-N: [C]#N + O=C(O)N1CC[N]CC1; 109.8
C-N: N#CN1CC[N]CC1 + O=[C]O; 96.6
C-O: N#CN1CCN([C]=O)CC1 + [OH]; 108.5
C-H: N#CN1[CH]CN(C(=O)O)CC1 + [H]; 96.2
C-H: N#CN1C[CH]N(C(=O)O)CC1 + [H]; 95.0
O-H: N#CN1CCN(C([O])=O)CC1 + [H]; 109.1